Conformers of CCc1c(O)ncnc1N(C)C, computed (gas phase, atoms numbered as in the SMILES, hydrogens last, ±0.1 kcal/mol)

conformer	shape	relative energy (kcal/mol)
1	C1-C2-C3-C4 -75°; C3-C4-O5-H18 -177°; N8-C9-N10-C11 128°	0.00
2	C1-C2-C3-C4 67°; C3-C4-O5-H18 -179°; N8-C9-N10-C11 120°	0.81
3	C1-C2-C3-C4 69°; C3-C4-O5-H18 4°; N8-C9-N10-C11 116°	6.02